Conformers of C#Cc1ccnc(/C(=N/c2csnn2)OC)n1 (calculated, isolated molecules, atoms numbered as in the SMILES, hydrogens last, ±0.1 kcal/mol)

conformer: shape | ΔE (kcal/mol)
1: N6-C7-C8-N9 49°; C8-N9-C10-C11 -129°; C7-C8-O15-C16 26° | 0.00
2: N6-C7-C8-N9 56°; C8-N9-C10-C11 132°; C7-C8-O15-C16 10° | 0.22
3: N6-C7-C8-N9 139°; C8-N9-C10-C11 141°; C7-C8-O15-C16 159° | 0.29
4: N6-C7-C8-N9 119°; C8-N9-C10-C11 -128°; C7-C8-O15-C16 -9° | 0.33